Enthalpies of isomers (computed, isolated molecules, 298.15 K)

**C8H17O3P (±0.02 eV)**

isomer: ΔH relative to the lowest isomer listed (eV)
COC(C[C@H]1CO1)(OC)P(C)C: 2.718
CP(C)[C@H](O)CC(=O)CCCO: 0.705
CC(=O)CC[C@H](O)[C@H](O)P(C)C: 0.466
C[C@H](CCO)OC(=O)CP(C)C: 0.000

**C9H16F2N2O2 (±0.011 eV)**

CC(=O)N[C@H](O)[C@@H]1CCCCN1C(F)F: 0.039
CC(=O)N[C@H](O)[C@H]1CCCCN1C(F)F: 0.000

**C4H9NO2Si (±0.008 eV)**

CC(=O)N[C@H]1O[C@H]1[SiH3]: 0.006
CC(=O)N[C@H]1O[C@@H]1[SiH3]: 0.000

**C11H18N4O3S2 (±0.04 eV)**

CC(C)(C/C=N/O)[C@H]1CSC[C@@H]1S(=O)(=O)c1c[nH]nn1: 0.167
ON[C@]1(SCc2nnns2)CC[C@H](O)[C@H]2OCCC[C@@H]21: 0.000

**C7H10O2S (±0.009 eV)**

C=CCS/C=C/OC(C)=O: 0.038
C=CCS/C=C\OC(C)=O: 0.000

**C7H8BF3O2 (±0.01 eV)**

OB(O)[C@@H]1C=C[C@@H](C(F)(F)F)C=C1: 0.070
OB(O)[C@@H]1C=C[C@H](C(F)(F)F)C=C1: 0.000